## Computed bonds broken and formed (gas phase, 298.15 K, bond dissociation enthalpies in kcal/mol, machine-learned potential, ±0.5 kcal/mol)

C=CC1CC(SC)C(=O)O1 + Cl → C=CCl + CSC1CCOC1=O
Broken: C-C in C=CC1CC(SC)C(=O)O1 100.1, Cl-H in Cl 103.0
Formed: C-Cl in C=CCl 94.6, C-H in CSC1CCOC1=O 97.9
ΔH = 203.1 - 192.5 = 10.6 kcal/mol